# Calculated vibrations (isolated molecules, harmonic)

## COc1ccc(COC(=O)OCN(C)C)cc1, C12H17NO4

Frequencies (harmonic, cm-1): 12, 23, 40, 58, 87, 88, 114, 141, 180, 217, 235, 244, 255, 268, 281, 311, 358, 376, 400, 423, 444, 476, 498, 526, 584, 641, 646, 697, 728, 772, 809, 824, 841, 852, 863, 881, 923, 956, 981, 1014, 1032, 1058, 1077, 1082, 1096, 1112, 1125, 1132, 1183, 1191, 1196, 1213, 1247, 1260, 1281, 1294, 1298, 1336, 1357, 1360, 1380, 1399, 1427, 1448, 1457, 1469, 1480, 1486, 1498, 1500, 1507, 1508, 1515, 1518, 1532, 1558, 1631, 1664, 1786, 2976, 2994, 3022, 3084, 3085, 3089, 3090, 3103, 3126, 3140, 3149, 3159, 3174, 3176, 3194, 3209, 3221
Zero-point energy: 7.733 eV
Entropy at 298.15 K (vibrations below 60 cm^-1 counted as 60): 554.5 J/(mol K)
Rotational constants (GHz): 0.711, 0.262, 0.222

## COc1ccc(COC(=O)OCN)cc1, C10H13NO4

Frequencies (harmonic, cm-1): 20, 32, 58, 73, 92, 115, 147, 154, 212, 239, 277, 300, 347, 382, 392, 410, 424, 464, 518, 534, 600, 646, 721, 727, 773, 810, 820, 825, 842, 865, 927, 937, 954, 960, 985, 1016, 1033, 1082, 1114, 1133, 1183, 1196, 1199, 1213, 1250, 1264, 1283, 1301, 1313, 1337, 1362, 1391, 1404, 1441, 1458, 1480, 1498, 1507, 1518, 1522, 1558, 1631, 1664, 1682, 1785, 3022, 3090, 3090, 3096, 3150, 3157, 3158, 3175, 3195, 3210, 3221, 3537, 3627
Zero-point energy: 6.207 eV
Entropy at 298.15 K (vibrations below 60 cm^-1 counted as 60): 510.7 J/(mol K)
Rotational constants (GHz): 1.264, 0.242, 0.230

## COc1ccc(COC(=O)OC[N+](=O)[O-])cc1, C10H11NO6

Frequencies (harmonic, cm-1): 20, 32, 33, 57, 58, 88, 118, 136, 188, 226, 262, 273, 325, 334, 356, 387, 424, 428, 478, 525, 564, 570, 629, 646, 694, 724, 735, 773, 802, 829, 841, 864, 907, 919, 963, 980, 999, 1029, 1033, 1081, 1116, 1133, 1183, 1197, 1210, 1213, 1251, 1283, 1288, 1310, 1315, 1339, 1364, 1387, 1407, 1425, 1459, 1476, 1480, 1499, 1507, 1517, 1559, 1631, 1642, 1665, 1820, 3024, 3094, 3097, 3124, 3159, 3162, 3178, 3195, 3208, 3209, 3224
Zero-point energy: 5.807 eV
Entropy at 298.15 K (vibrations below 60 cm^-1 counted as 60): 535.3 J/(mol K)
Rotational constants (GHz): 1.274, 0.175, 0.165

## CP(C)COC(=O)OCC(F)F, C6H11F2O3P

Frequencies (harmonic, cm-1): 31, 40, 54, 64, 79, 103, 181, 203, 214, 226, 250, 266, 294, 328, 370, 440, 482, 554, 622, 672, 693, 728, 736, 786, 802, 842, 900, 921, 932, 969, 979, 1013, 1123, 1151, 1155, 1176, 1282, 1313, 1318, 1319, 1332, 1353, 1379, 1413, 1457, 1462, 1463, 1474, 1480, 1484, 1486, 1796, 3032, 3036, 3079, 3100, 3118, 3128, 3129, 3131, 3137, 3146, 3171
Zero-point energy: 4.798 eV
Entropy at 298.15 K (vibrations below 60 cm^-1 counted as 60): 499.9 J/(mol K)
Rotational constants (GHz): 2.207, 0.309, 0.300

## CP(C)COC(=O)OCC1CC1, C8H15O3P

Frequencies (harmonic, cm-1): 17, 37, 58, 77, 86, 114, 160, 187, 196, 210, 245, 257, 261, 292, 335, 388, 446, 580, 680, 712, 729, 773, 775, 785, 810, 821, 843, 854, 909, 929, 941, 944, 973, 990, 1002, 1034, 1055, 1080, 1140, 1149, 1204, 1219, 1226, 1264, 1286, 1317, 1325, 1330, 1358, 1392, 1447, 1466, 1473, 1474, 1477, 1484, 1487, 1495, 1522, 1795, 3036, 3038, 3056, 3077, 3110, 3126, 3127, 3131, 3133, 3135, 3146, 3151, 3193, 3233, 3246
Zero-point energy: 6.128 eV
Entropy at 298.15 K (vibrations below 60 cm^-1 counted as 60): 505.2 J/(mol K)
Rotational constants (GHz): 1.992, 0.309, 0.298

## CP(C)COC(=O)OCN, C5H12NO3P

Frequencies (harmonic, cm-1): 28, 42, 79, 86, 118, 173, 174, 198, 200, 252, 258, 277, 336, 393, 409, 536, 676, 713, 730, 775, 786, 812, 828, 843, 909, 936, 941, 943, 974, 1004, 1119, 1199, 1262, 1265, 1288, 1317, 1329, 1359, 1391, 1435, 1465, 1473, 1474, 1484, 1488, 1521, 1682, 1792, 3036, 3038, 3057, 3098, 3111, 3126, 3126, 3131, 3132, 3159, 3540, 3630
Zero-point energy: 4.895 eV
Entropy at 298.15 K (vibrations below 60 cm^-1 counted as 60): 470.7 J/(mol K)
Rotational constants (GHz): 2.516, 0.459, 0.435